Computed acidities (gas phase, 298.15 K, machine-learned potential, ±0.5 kcal/mol):

**CC(=O)NCC=NCC#N**

{"ion_formed": "CC(=O)NCC=N[CH-]C#N", "atom": "C", "deprotonation_enthalpy_kcal_per_mol": 346.4}
{"ion_formed": "CC(=O)[N-]CC=NCC#N", "atom": "N", "deprotonation_enthalpy_kcal_per_mol": 346.8}
{"ion_formed": "[CH2-]C(=O)NCC=NCC#N", "atom": "C", "deprotonation_enthalpy_kcal_per_mol": 366.6}

**CC(=O)NCC=NCC(C)C**

{"ion_formed": "CC(=O)[N-]CC=NCC(C)C", "atom": "N", "deprotonation_enthalpy_kcal_per_mol": 357.2}
{"ion_formed": "[CH2-]C(=O)NCC=NCC(C)C", "atom": "C", "deprotonation_enthalpy_kcal_per_mol": 375.0}

**CC(=O)NCC=NCC(F)(F)F**

{"ion_formed": "CC(=O)[N-]CC=NCC(F)(F)F", "atom": "N", "deprotonation_enthalpy_kcal_per_mol": 350.0}
{"ion_formed": "[CH2-]C(=O)NCC=NCC(F)(F)F", "atom": "C", "deprotonation_enthalpy_kcal_per_mol": 369.7}

**CC(=O)NCC=NCC(N)=O**

{"ion_formed": "CC(=O)[N-]CC=NCC(N)=O", "atom": "N", "deprotonation_enthalpy_kcal_per_mol": 342.6}
{"ion_formed": "CC(=O)NCC=NCC([NH-])=O", "atom": "N", "deprotonation_enthalpy_kcal_per_mol": 346.3}
{"ion_formed": "CC(=O)NCC=N[CH-]C(N)=O", "atom": "C", "deprotonation_enthalpy_kcal_per_mol": 351.3}
{"ion_formed": "[CH2-]C(=O)NCC=NCC(N)=O", "atom": "C", "deprotonation_enthalpy_kcal_per_mol": 359.7}

**CC(=O)NCC=NCC1CC1**

{"ion_formed": "CC(=O)[N-]CC=NCC1CC1", "atom": "N", "deprotonation_enthalpy_kcal_per_mol": 356.9}
{"ion_formed": "[CH2-]C(=O)NCC=NCC1CC1", "atom": "C", "deprotonation_enthalpy_kcal_per_mol": 374.4}

**CC(=O)NCC=NCCN**

{"ion_formed": "CC(=O)[N-]CC=NCCN", "atom": "N", "deprotonation_enthalpy_kcal_per_mol": 354.8}
{"ion_formed": "[CH2-]C(=O)NCC=NCCN", "atom": "C", "deprotonation_enthalpy_kcal_per_mol": 372.8}